Bonds broken and formed (computed, gas phase, 298.15 K, bond dissociation enthalpies in kcal/mol, ±0.6 kcal/mol)

O=C(O)CS(=O)(=O)NC[N+](=O)[O-] + chloromethane, CCl → acetic acid, CC(=O)O + O=[N+]([O-])CNS(=O)(=O)CCl
Broken: C-C in O=C(O)CS(=O)(=O)NC[N+](=O)[O-] 91.6, C-Cl in chloromethane, CCl 83.6
Formed: C-C in acetic acid, CC(=O)O 93.8, C-Cl in O=[N+]([O-])CNS(=O)(=O)CCl 81.6
ΔH = 175.2 - 175.4 = -0.2 kcal/mol